Calculated forces (±0.2 kcal/mol/Å), one bond to hydrogen stretched or pressed. Atoms in the order of the SMILES, hydrogens last

| molecule | bond | relaxed length (Å) | length (Å) | force on H, away from its neighbour (kcal/mol/Å) | energy above the relaxed shape (kcal/mol) |
| --- | --- | --- | --- | --- | --- |
| CN(C)[C@H]1C(=O)OC[C@H]1c1ccc([N+](=O)[O-])cc1 | C9–H28 | 1.089 | 0.958 | 147.8 | 8.5 |